Computed conformers (isolated molecules, atoms numbered as in the SMILES, hydrogens last, from a machine-learned potential, ±0.1 kcal/mol)

C=C(CF)CO/C=C\CC(=O)O:

{"conformer": "1", "shape": "C1-C2-C3-F4 126°; C1-C2-C5-O6 126°; C2-C5-O6-C7 -68°; C5-O6-C7-C8 164°; C7-C8-C9-C10 -91°", "relative_energy_kcal_per_mol": 0.00}
{"conformer": "2", "shape": "C1-C2-C3-F4 122°; C1-C2-C5-O6 123°; C2-C5-O6-C7 -71°; C5-O6-C7-C8 -179°; C7-C8-C9-C10 145°", "relative_energy_kcal_per_mol": 0.90}
{"conformer": "3", "shape": "C1-C2-C3-F4 125°; C1-C2-C5-O6 2°; C2-C5-O6-C7 78°; C5-O6-C7-C8 -167°; C7-C8-C9-C10 139°", "relative_energy_kcal_per_mol": 1.04}
{"conformer": "4", "shape": "C1-C2-C3-F4 123°; C1-C2-C5-O6 122°; C2-C5-O6-C7 167°; C5-O6-C7-C8 163°; C7-C8-C9-C10 -150°", "relative_energy_kcal_per_mol": 1.18}
{"conformer": "5", "shape": "C1-C2-C3-F4 4°; C1-C2-C5-O6 127°; C2-C5-O6-C7 174°; C5-O6-C7-C8 -141°; C7-C8-C9-C10 59°", "relative_energy_kcal_per_mol": 1.36}

C=C(CF)CO/C=C\CCO:

{"conformer": "1", "shape": "C1-C2-C3-F4 127°; C1-C2-C5-O6 119°; C2-C5-O6-C7 92°; C5-O6-C7-C8 -167°; C7-C8-C9-C10 84°", "relative_energy_kcal_per_mol": 0.00}
{"conformer": "2", "shape": "C1-C2-C3-F4 122°; C1-C2-C5-O6 124°; C2-C5-O6-C7 -67°; C5-O6-C7-C8 159°; C7-C8-C9-C10 83°", "relative_energy_kcal_per_mol": 0.69}
{"conformer": "3", "shape": "C1-C2-C3-F4 124°; C1-C2-C5-O6 127°; C2-C5-O6-C7 -67°; C5-O6-C7-C8 162°; C7-C8-C9-C10 -2°", "relative_energy_kcal_per_mol": 0.73}
{"conformer": "4", "shape": "C1-C2-C3-F4 -125°; C1-C2-C5-O6 0°; C2-C5-O6-C7 173°; C5-O6-C7-C8 168°; C7-C8-C9-C10 83°", "relative_energy_kcal_per_mol": 0.82}
{"conformer": "5", "shape": "C1-C2-C3-F4 128°; C1-C2-C5-O6 124°; C2-C5-O6-C7 178°; C5-O6-C7-C8 169°; C7-C8-C9-C10 4°", "relative_energy_kcal_per_mol": 1.22}